Proton affinities (computed, isolated molecules, 298.15 K, ±1.9 kJ/mol)

**O=C(CC1CCCNC1)C1CCSCC1**

ion formed: atom, proton affinity (kJ/mol)
- O=C(CC1CCC[NH2+]C1)C1CCSCC1: N, 988
- O=C(CC1CCCNC1)C1CC[SH+]CC1: S, 893

**N#CCC=CC(O)C(F)(F)F**

- [NH+]#CCC=CC(O)C(F)(F)F: N, 788
- N#CCC=CC([OH2+])C(F)(F)F: O, 767

**O=CC1CCC(Cl)C1**

- [OH+]=CC1CCC(Cl)C1: O, 815

**CC(C)C(C)CCN**

- CC(C)C(C)CC[NH3+]: N, 930

**O=C(O)CCO**

- OCCC(O)=[OH+]: O, 840

**CN(CC(F)(F)F)C(=O)CF**

- CN(CC(F)(F)F)C(=[OH+])CF: O, 864

**NCCCCCCS**

- [NH3+]CCCCCCS: N, 947
- NCCCCCC[SH2+]: S, 828

**C#CCC=CC=CC#N**

- C#CCC=CC=CC#[NH+]: N, 826

**COCCO[N+](=O)[O-]**

- C[OH+]CCO[N+](=O)[O-]: O, 809

**C=Cc1cccc(OCCC)c1**

- C=Cc1cccc([OH+]CCC)c1: O, 811

**N#CCC(=O)F**

- [NH+]#CCC(=O)F: N, 746
- N#CCC(=[OH+])F: O, 676